# Calculated electron affinities of radicals (isolated molecules, 298.15 K, ±1.8 kJ/mol)

radical: anion; electron affinity (kJ/mol)
- C=CC[N]CCC: C=CC[N-]CCC; 89
- C=CCN[CH]C=O: C=CCN[CH-]C=O; 113
- C=CC[N]CC=O: C=CC[N-]CC=O; 142